Conformers of CCOC(=O)/C=C\c1ccc(Cl)cc1, computed (gas phase, atoms numbered as in the SMILES, hydrogens last, from a machine-learned potential, ±0.1 kcal/mol)

conformer	shape	relative energy (kcal/mol)
1	C1-C2-O3-C4 -180°; C2-O3-C4-O5 0°; O3-C4-C6-C7 -180°; C6-C7-C8-C9 179°	0.00
2	C1-C2-O3-C4 83°; C2-O3-C4-O5 1°; O3-C4-C6-C7 177°; C6-C7-C8-C9 -178°	0.13
3	C1-C2-O3-C4 -177°; C2-O3-C4-O5 -5°; O3-C4-C6-C7 -41°; C6-C7-C8-C9 141°	0.71
4	C1-C2-O3-C4 174°; C2-O3-C4-O5 6°; O3-C4-C6-C7 41°; C6-C7-C8-C9 42°	0.72
5	C1-C2-O3-C4 -85°; C2-O3-C4-O5 3°; O3-C4-C6-C7 34°; C6-C7-C8-C9 41°	1.24